Calculated reaction thermochemistry (isolated molecules, 298.15 K, machine-learned potential, ±0.6 kcal/mol)

reaction: type; reaction enthalpy (kcal/mol); ΔG (kcal/mol); log10 K
OB(O)C1CCCS1 + OO = O=S1CCCC1B(O)O + O: oxidation of the sulfur atom with hydrogen peroxide; -48.6; -47.1; 34.6
OB(O)C1CCCS1 + ClCl = OB(O)C1CCC(Cl)S1 + Cl: chlorination of a saturated carbon; -25.3; -24.7; 18.1